**Enthalpies of isomers (computed, isolated molecules, 298.15 K)**

C4H6BrNO3 (±0.018 eV):

isomer                             enthalpy above the lowest of these (eV)
O=[N+]([O-])[C@@H](Br)C[C@@H]1CO1  5.248
NC(=O)[C@@H](Br)CC(=O)O            0.000

C14H17BN4O4 (±0.014 eV):

isomer                                                      enthalpy above the lowest of these (eV)
C#C[C@@H]1N[C@H](C#Cc2cnno2)C[C@@H](B(O)O)C[C@@H]1NC(C)=O   0.242
C#C[C@@H]1N[C@@H](C#Cc2cnno2)C[C@H](B(O)O)C[C@@H]1NC(C)=O   0.193
C#C[C@@H]1N[C@@H](C#Cc2cnno2)C[C@@H](B(O)O)C[C@@H]1NC(C)=O  0.078
C#C[C@@H]1N[C@@H](C#Cc2cnno2)C[C@H](B(O)O)C[C@H]1NC(C)=O    0.000

C10H19F3N2O (±0.03 eV):

isomer                                     enthalpy above the lowest of these (eV)
CN(C)[C@@H]1CNCC[C@H]1COCC(F)(F)F          0.877
CC(C)[C@@H]1CCN[C@H](CO)CN1C(F)(F)F        0.154
CN[C@@H]1CCC[C@@H](OC(F)(F)F)[C@@H](CN)C1  0.000

C5H8N2O3S (±0.02 eV):

isomer                             enthalpy above the lowest of these (eV)
CN[C@@]1(C=O)CS[C@H]1[N+](=O)[O-]  4.215
O=S(=O)(CCO)c1cnc[nH]1             1.039
NC[C@@]1(C(=O)OC(N)=O)CS1          0.000

C6H7ClOS (±0.018 eV):

isomer          enthalpy above the lowest of these (eV)
C#CCOC(=S)CCCl  0.600
C#CCCOC(=S)CCl  0.589
CC#CCC(=S)OCCl  0.477
C#CCCC(=O)SCCl  0.000

C3H5NO3Si (±0.016 eV):

isomer                   enthalpy above the lowest of these (eV)
C#C[SiH2]OC[N+](=O)[O-]  4.578
N#C[SiH2]OCC(=O)O        0.000

C4H8ClNO2 (±0.008 eV):

isomer          enthalpy above the lowest of these (eV)
COCC/C(Cl)=N\O  0.107
COCC/C(Cl)=N/O  0.000

C5H8N2 (±0.007 eV):

isomer         enthalpy above the lowest of these (eV)
C/N=C(/C)CC#N  0.066
C/N=C(\C)CC#N  0.000